# Geometry and vibrations, calculated (gas phase, Å, at the energy minimum)

## C=CCO[C@H](C=C)C(=O)OC, C8H12O3

23
C=CCO[C@H](C=C)C(=O)OC
H 3.3844 1.5438 -1.8979
O 1.6156 0.8926 -1.1848
H 1.0385 -0.4977 3.1054
H 3.4736 -0.0232 -1.0457
O 1.2055 -1.3159 -1.1010
H -1.9807 -0.2118 2.6473
H -1.3402 -2.3500 1.3802
H -2.9539 1.2285 -2.6121
C -2.4539 0.6510 -1.8487
O -1.2442 -0.8366 0.0801
C -0.7612 -1.4337 1.2797
C 2.9010 0.5872 -1.7389
C -0.4942 0.2579 -0.3511
H -0.7473 1.8825 -1.8039
C 0.0208 -0.1732 3.2811
H -0.1593 0.4529 4.1430
C -1.2527 1.0120 -1.4073
C -0.9656 -0.5478 2.4683
H 2.7892 0.0508 -2.6775
H -2.9512 -0.2214 -1.4536
H 0.2915 -1.7069 1.1772
C 0.8564 -0.1820 -0.9185
H -0.2721 0.9413 0.4786

Vibrational wavenumbers, cm⁻¹: 27, 53, 68, 89, 122, 146, 158, 187, 207, 287, 301, 360, 374, 443, 478, 573, 598, 663, 686, 801, 926, 930, 950, 954, 957, 996, 1013, 1020, 1030, 1042, 1108, 1166, 1185, 1201, 1219, 1245, 1298, 1314, 1317, 1325, 1378, 1398, 1444, 1462, 1478, 1497, 1509, 1511, 1692, 1693, 1812, 2997, 3046, 3066, 3106, 3140, 3148, 3162, 3163, 3182, 3190, 3235, 3261
Zero-point energy: 5.169 eV
Entropy at 298.15 K (vibrations below 60 cm^-1 counted as 60): 465.2 J/(mol K)
Rotational constants (GHz): 1.267, 0.826, 0.607

## C=CCO[C@H](C=C)C(C)C, C9H16O

26
C=CCO[C@H](C=C)C(C)C
H 2.3172 1.4721 -1.7621
H -0.3950 -1.9380 2.5100
H -0.0005 3.3354 -2.4906
H 0.3127 -3.3128 1.6583
C -0.2584 -2.3938 1.5313
C -1.7891 0.8764 2.1006
C 0.5084 2.5091 -2.0079
H 1.2830 -3.0702 -0.6258
H -1.1957 1.2781 -1.6666
H 0.3100 0.8595 2.1730
H -2.6857 0.5932 1.5637
C -0.3411 -0.1774 0.3511
H -0.7655 2.3217 -0.3138
H -0.2569 -2.4555 -1.2237
H 2.3583 2.9308 -2.9064
H 1.4199 -1.1733 0.9831
H -1.2441 -2.6658 1.1477
C 0.4542 -1.4636 0.5575
C -0.3455 1.6859 -1.1020
H -1.3088 -0.4304 -0.1077
C 0.6948 -2.1647 -0.7732
H 1.2186 -1.5183 -1.4726
O 0.4071 0.6339 -0.5467
C 1.8003 2.2912 -2.2387
H -1.9155 1.4124 3.0303
C -0.5829 0.5642 1.6314

Vibrational wavenumbers, cm⁻¹: 28, 61, 82, 93, 119, 186, 205, 220, 244, 257, 316, 340, 408, 417, 455, 494, 567, 614, 716, 863, 916, 934, 942, 946, 947, 971, 995, 1003, 1014, 1022, 1046, 1098, 1120, 1165, 1187, 1200, 1218, 1271, 1294, 1316, 1319, 1337, 1355, 1388, 1404, 1421, 1429, 1453, 1463, 1495, 1497, 1509, 1513, 1521, 1692, 1700, 2961, 2968, 3010, 3026, 3029, 3034, 3099, 3105, 3125, 3138, 3138, 3151, 3154, 3167, 3232, 3255
Zero-point energy: 6.285 eV
Entropy at 298.15 K (vibrations below 60 cm^-1 counted as 60): 456.8 J/(mol K)
Rotational constants (GHz): 1.782, 0.845, 0.620

## C=CCOC(C=C)C=C, C8H12O

21
C=CCOC(C=C)C=C
H 0.8939 -2.6706 -2.6230
H -1.6185 -0.6320 -0.8539
H 0.4617 1.6149 -2.0135
H -0.8967 2.8544 -1.8210
H -1.8524 -1.9243 0.3341
H 1.4677 1.0623 3.7350
H -0.4147 -1.3741 -2.7785
C 0.1509 -2.0474 -2.1468
C 0.8912 0.6285 2.9312
C -1.1089 -1.2814 -0.1358
C 1.0400 1.0593 1.6813
H -1.2922 2.0607 0.4685
H 0.1971 -0.1640 3.1658
C -0.0740 -2.1062 -0.8355
C 0.2866 0.5297 0.4975
H 1.7365 1.8576 1.4530
C -0.5149 1.6253 -0.1501
C -0.3097 2.0542 -1.3937
H 0.5065 -2.7746 -0.2097
H 1.0082 0.1500 -0.2369
O -0.5586 -0.5225 0.9319

Vibrational wavenumbers, cm⁻¹: 30, 75, 88, 99, 140, 205, 267, 324, 349, 389, 448, 450, 581, 639, 691, 702, 894, 928, 947, 949, 950, 965, 992, 1016, 1021, 1025, 1040, 1107, 1144, 1164, 1191, 1303, 1306, 1313, 1314, 1328, 1372, 1388, 1447, 1458, 1462, 1501, 1687, 1692, 1694, 2994, 3025, 3094, 3139, 3140, 3156, 3159, 3161, 3169, 3233, 3234, 3257
Zero-point energy: 4.887 eV
Entropy at 298.15 K (vibrations below 60 cm^-1 counted as 60): 418.9 J/(mol K)
Rotational constants (GHz): 2.071, 1.176, 0.879

## C=CCO[C@H](C=C)C=O, C7H10O2

19
C=CCO[C@H](C=C)C=O
H -2.1752 -0.0735 1.4437
C 0.2434 2.2224 -0.2939
H 1.7961 -0.5539 1.7479
O 0.3408 2.8966 -1.2871
H 0.1133 0.3129 -1.2354
H -2.9526 -1.3639 -0.6572
O -0.2818 0.1534 0.7968
C 2.4286 -0.1819 0.9561
C 0.4455 0.7125 -0.2719
C -1.0209 -2.1786 -0.6115
H 0.0028 -2.0843 -0.2757
C -1.6521 -0.0178 0.4886
H -1.2859 -3.0507 -1.1902
H -2.0415 0.8622 -0.0382
C -1.9291 -1.2519 -0.3174
H 2.5413 0.8284 -0.8884
H 0.0229 2.6591 0.6975
H 3.4943 -0.3384 1.0319
C 1.9102 0.4476 -0.0953

Vibrational wavenumbers, cm⁻¹: 39, 68, 84, 113, 151, 222, 232, 295, 360, 395, 509, 558, 579, 637, 675, 896, 906, 952, 956, 970, 1017, 1019, 1023, 1055, 1067, 1090, 1142, 1181, 1277, 1308, 1315, 1322, 1359, 1390, 1414, 1445, 1449, 1497, 1688, 1696, 1783, 2933, 2992, 3032, 3079, 3150, 3161, 3161, 3180, 3247, 3259
Zero-point energy: 4.236 eV
Entropy at 298.15 K (vibrations below 60 cm^-1 counted as 60): 415.2 J/(mol K)
Rotational constants (GHz): 2.063, 1.215, 0.907

## C=CCO[C@H](C=C)CC, C8H14O

23
C=CCO[C@H](C=C)CC
H -1.6668 0.5542 -1.2365
H 1.0927 1.8359 -1.2107
H 2.5335 -1.1785 2.4118
C -0.9832 -2.4976 -1.9468
H 1.1953 -1.8038 1.4448
C 0.4154 1.8960 -0.3650
H -0.9362 3.0893 0.7214
H -1.3182 -3.3087 -2.5760
H 2.0223 1.1420 1.6259
H -0.1248 3.9027 -0.7257
H -2.0945 -0.3745 0.1982
H -0.4245 0.8170 1.2666
C -1.8256 -1.5427 -1.5620
H 0.0520 -2.4801 -1.6407
C 0.3103 0.6523 0.4655
C 1.6489 0.2758 1.0772
C -0.2504 3.0212 -0.1136
H 0.8749 -0.7472 2.8190
C 1.5589 -0.9365 1.9910
H 2.3497 0.0859 0.2612
C -1.4617 -0.3802 -0.7003
H -2.8623 -1.5704 -1.8774
O -0.1059 -0.4518 -0.3279

Vibrational wavenumbers, cm⁻¹: 31, 76, 91, 100, 139, 187, 213, 232, 283, 320, 396, 460, 494, 567, 603, 697, 786, 888, 941, 942, 947, 970, 977, 1014, 1022, 1045, 1046, 1075, 1127, 1160, 1180, 1205, 1272, 1292, 1316, 1316, 1320, 1358, 1394, 1414, 1430, 1454, 1464, 1485, 1504, 1513, 1517, 1692, 1700, 2966, 2972, 3007, 3040, 3041, 3085, 3113, 3135, 3139, 3152, 3154, 3167, 3233, 3256
Zero-point energy: 5.525 eV
Entropy at 298.15 K (vibrations below 60 cm^-1 counted as 60): 430.7 J/(mol K)
Rotational constants (GHz): 1.891, 1.095, 0.760

## C=CCO[C@H](C=C)S(C)(=O)=O, C7H12O3S

23
C=CCO[C@H](C=C)S(C)(=O)=O
H -1.5102 -0.2319 1.5470
C -2.0191 -2.6473 0.6822
H 1.4295 2.7488 -0.7414
O -1.7815 1.7528 0.2567
H 0.0180 -2.8904 1.1343
S -0.6803 1.7056 -0.6645
C 0.5773 2.7903 -0.0702
C 0.0805 0.0613 -0.5280
C 2.4789 -0.3744 -1.0231
O -0.9032 1.9617 -2.0591
C -0.8339 -2.2205 1.1156
H 3.3010 -0.4305 -1.7209
H 1.0650 0.2044 -2.4762
H 2.6668 -0.6085 0.0139
H 0.8476 2.4876 0.9370
H -2.8720 -1.9815 0.6516
H -2.1696 -3.6671 0.3593
H -0.7246 -0.5976 -0.8759
C -0.5942 -0.8214 1.5795
H -0.1999 -0.8076 2.5936
C 1.2621 -0.0330 -1.4395
H 0.1307 3.7817 -0.0706
O 0.4313 -0.1825 0.7985

Vibrational wavenumbers, cm⁻¹: 35, 54, 77, 98, 129, 165, 187, 210, 223, 283, 318, 346, 370, 422, 443, 459, 522, 570, 626, 689, 717, 876, 928, 934, 961, 965, 971, 976, 994, 1014, 1026, 1031, 1086, 1140, 1170, 1201, 1256, 1301, 1315, 1318, 1346, 1366, 1368, 1391, 1445, 1454, 1463, 1466, 1515, 1689, 1693, 3015, 3066, 3068, 3123, 3143, 3162, 3164, 3173, 3184, 3194, 3239, 3259
Zero-point energy: 5.046 eV
Entropy at 298.15 K (vibrations below 60 cm^-1 counted as 60): 466.5 J/(mol K)
Rotational constants (GHz): 1.294, 0.759, 0.604